# Effects of one substituent (computed, gas phase, 298.15 K, ±0.5 kcal/mol)

## Bond dissociation enthalpy

| substituent | molecule | product | bond dissociation enthalpy (kcal/mol) |
| --- | --- | --- | --- |
| methylthio | CSc1cocc1C | CSc1co[c]c1C + [H] | 119.0 |
| tert-butyl | Cc1cocc1C(C)(C)C | Cc1[c]occ1C(C)(C)C + [H] | 119.3 |
| amino | Cc1cocc1N | Cc1[c]occ1N + [H] | 119.3 |
| methyl | Cc1cocc1C | Cc1[c]occ1C + [H] | 119.5 |
| acetamido | CC(=O)Nc1cocc1C | CC(=O)Nc1co[c]c1C + [H] | 119.7 |
| acetoxy | CC(=O)Oc1cocc1C | CC(=O)Oc1co[c]c1C + [H] | 119.8 |
| chloro | Cc1cocc1Cl | Cc1[c]occ1Cl + [H] | 119.9 |
| ethynyl | C#Cc1cocc1C | C#Cc1co[c]c1C + [H] | 120.1 |
| acetyl | CC(=O)c1cocc1C | CC(=O)c1co[c]c1C + [H] | 120.4 |
| formyl | Cc1cocc1C=O | Cc1[c]occ1C=O + [H] | 120.4 |
| carboxy | Cc1cocc1C(=O)O | Cc1[c]occ1C(=O)O + [H] | 120.7 |
| trifluoromethyl | Cc1cocc1C(F)(F)F | Cc1[c]occ1C(F)(F)F + [H] | 120.7 |

| substituent | molecule | product | bond dissociation enthalpy (kcal/mol) |
| --- | --- | --- | --- |
| aminomethyl | CC(=O)Cc1ccc(CN)cc1 | CC(=O)Cc1c[c]c(CN)cc1 + [H] | 112.5 |
| methoxy | COc1ccc(CC(C)=O)cc1 | COc1[c]cc(CC(C)=O)cc1 + [H] | 112.5 |
| H | CC(=O)Cc1ccccc1 ((2-oxopropyl)benzene) | CC(=O)Cc1c[c]ccc1 + [H] | 112.6 |
| methoxycarbonyl | COC(=O)c1ccc(CC(C)=O)cc1 | COC(=O)c1[c]cc(CC(C)=O)cc1 + [H] | 113.7 |
| bromo | CC(=O)Cc1ccc(Br)cc1 | CC(=O)Cc1c[c]c(Br)cc1 + [H] | 114.1 |
| trifluoromethyl | CC(=O)Cc1ccc(C(F)(F)F)cc1 | CC(=O)Cc1c[c]c(C(F)(F)F)cc1 + [H] | 114.1 |

## Proton affinity

| substituent | molecule | product | proton affinity (kcal/mol) |
| --- | --- | --- | --- |
| cyanomethyl | CC(C)(C)CN(C=O)CCC#N | CC(C)(C)CN(C=[OH+])CCC#N | 210.8 |
| chloromethyl | CC(C)(C)CN(C=O)CCCl | CC(C)(C)CN(C=[OH+])CCCl | 214.1 |
| H | CN(C=O)CC(C)(C)C | CN(C=[OH+])CC(C)(C)C | 215.5 |
| vinyl | C=CCN(C=O)CC(C)(C)C | C=CCN(C=[OH+])CC(C)(C)C | 216.2 |
| methoxycarbonyl | COC(=O)CN(C=O)CC(C)(C)C | COC(=O)CN(C=[OH+])CC(C)(C)C | 218.8 |
| carboxymethyl | CC(C)(C)CN(C=O)CCC(=O)O | CC(C)(C)CN(C=[OH+])CCC(=O)O | 221.7 |